**Computed bonds broken and formed (isolated molecules, 298.15 K, bond dissociation enthalpies in kcal/mol, ±0.6 kcal/mol)**

C#Cc1cccc(OCN)c1 + [H][H] -> N + C#Cc1cccc(OC)c1
Broken: N-C in C#Cc1cccc(OCN)c1 89.4, H-H in [H][H] 104.1
Formed: N-H in N 107.2, C-H in C#Cc1cccc(OC)c1 97.9
ΔH = 193.5 - 205.1 = -11.6 kcal/mol

CS(=O)COC=Cc1ccncc1 + ClCl -> CS(=O)COC=Cc1ccnc(Cl)c1 + Cl
Broken: C-H in CS(=O)COC=Cc1ccncc1 107.4, Cl-Cl in ClCl 57.8
Formed: C-Cl in CS(=O)COC=Cc1ccnc(Cl)c1 93.1, H-Cl in Cl 103.0
ΔH = 165.2 - 196.1 = -30.9 kcal/mol